# Geometry (computed, isolated molecules, Å, at the energy minimum)

## C#CC/N=C/C=C/Cl, C6H6ClN

Rotational constants (GHz): 8.318, 0.472, 0.460

14
C#CC/N=C/C=C/Cl
C -0.318 1.965 3.047
C 0.072 -0.311 -0.636
C -0.639 1.626 0.421
H -0.191 2.096 4.092
C -0.010 -1.712 -1.016
H 1.782 -1.714 -2.161
C 0.931 -2.263 -1.786
H 0.932 0.259 -1.007
H -0.850 -2.284 -0.650
H -1.534 2.161 0.100
N -0.822 0.216 0.101
Cl 0.899 -3.910 -2.266
C -0.472 1.812 1.862
H 0.220 2.061 -0.102

## C#CC/N=C\C=C/F, C6H6FN

Rotational constants (GHz): 4.350, 1.046, 0.903

14
C#CC/N=C\C=C/F
C -0.032 1.830 0.836
H 1.703 1.296 1.867
C -0.991 -1.984 -1.177
H 1.511 -1.094 -1.422
F -0.315 -2.651 -2.117
H -1.538 3.382 0.161
C -0.423 -1.035 -0.436
H 0.448 0.067 1.867
N 1.631 0.201 0.110
C -0.836 2.651 0.475
C 0.973 -0.634 -0.600
C 0.944 0.820 1.249
H -2.019 -2.304 -1.102
H -1.056 -0.545 0.288

## C#CC/N=C\C=C\F, C6H6FN

Rotational constants (GHz): 3.443, 1.104, 0.892

14
C#CC/N=C\C=C\F
H -1.070 -1.607 0.303
H -0.472 0.055 -1.155
C 0.601 0.082 -1.034
H -2.606 2.155 1.448
C -0.759 -1.075 1.206
H 2.440 0.638 -1.987
C -1.496 0.185 1.305
F 0.844 0.985 -3.166
C -2.084 1.234 1.377
C 1.241 -0.369 0.197
C 1.363 0.555 -2.017
N 0.696 -0.883 1.230
H 2.322 -0.252 0.239
H -1.019 -1.704 2.055

## C#CC/N=C\C=C\OC(F)(F)F, C7H6F3NO

Rotational constants (GHz): 2.106, 0.351, 0.324

18
C#CC/N=C\C=C\OC(F)(F)F
C -0.389 -3.347 -1.024
F 3.783 2.368 0.357
C -1.956 -1.979 0.647
H -1.981 1.138 -0.536
H -1.415 -1.790 1.579
H -2.828 -2.578 0.897
C 0.541 1.324 -0.006
C -1.100 -2.740 -0.264
F 2.458 2.826 -1.279
N -2.438 -0.725 0.055
H 0.121 2.239 -0.400
H 0.231 -3.887 -1.695
O 1.886 1.348 0.282
C -1.591 0.216 -0.108
C -0.167 0.215 0.205
C 2.522 2.511 0.013
H 0.323 -0.669 0.586
F 2.000 3.531 0.692

## C#CC/N=C/C=C/c1ccc(C#N)cc1, C13H10N2

Rotational constants (GHz): 2.879, 0.162, 0.158

25
C#CC/N=C/C=C/c1ccc(C#N)cc1
H 3.056 -2.658 3.360
H 6.732 -1.685 1.540
C -4.141 3.254 -2.208
N -4.916 4.020 -2.604
C 3.159 -2.436 2.297
C -3.185 2.306 -1.717
N 2.313 -1.288 1.997
H 2.860 -3.329 1.736
H -3.876 0.719 -2.986
C -1.319 0.459 -0.750
C 5.716 -1.899 1.759
H 1.352 -2.404 0.534
C -2.270 2.685 -0.730
H -2.289 3.694 -0.345
H 0.662 0.545 1.237
C -0.365 -0.544 -0.279
C 0.549 -0.382 0.692
H -0.418 -1.508 -0.775
C -1.350 1.769 -0.255
H -2.227 -0.910 -2.132
C -3.168 1.007 -2.223
C -2.240 0.098 -1.739
C 4.562 -2.135 2.012
H -0.647 2.077 0.505
C 1.450 -1.455 1.074

## C#CC/N=C/C=C\c1ccc(C#N)cc1, C13H10N2

Rotational constants (GHz): 1.094, 0.251, 0.213

25
C#CC/N=C/C=C\c1ccc(C#N)cc1
C -1.413 1.038 1.226
C -1.824 -2.646 -1.842
C -0.019 1.406 0.940
H -2.608 -2.727 -2.596
H 1.886 4.194 0.502
C -2.110 0.025 0.684
C -1.142 -5.089 -1.017
H -0.440 3.511 0.984
C 0.989 0.446 0.795
C -1.649 -0.848 -0.388
H -1.922 1.670 1.945
C 2.297 0.824 0.530
H -3.123 -0.158 1.017
C 2.617 2.177 0.413
H -0.953 -2.173 -2.310
H 3.072 0.079 0.424
C 0.326 2.759 0.851
C -1.459 -3.989 -1.391
C 1.628 3.148 0.581
N -2.349 -1.856 -0.734
H -0.870 -6.061 -0.689
H 0.753 -0.600 0.922
N 5.059 2.890 -0.085
C 3.969 2.572 0.139
H -0.715 -0.594 -0.898